**Enthalpies of isomers, computed (isolated molecules, 298.15 K, ±0.3 kcal/mol)**

C14H20F3N3O2S:

| isomer | enthalpy above the lowest of these (kcal/mol) |
| --- | --- |
| FC(F)(F)C[C@@H]1C[C@@H]2OCC[C@@H]2N1CNCCOc1cncs1 | 0.0 |
| FC(F)(F)C[C@@H]1C[C@H]2OCC[C@H]2N1CNCCOc1cncs1 | 2.5 |
| FC(F)(F)C[C@@H]1C[C@H]2OCC[C@@H]2N1CNCCOc1cncs1 | 14.2 |
| FC(F)(F)C[C@@H]1C[C@@H]2OCC[C@H]2N1CNCCOc1cncs1 | 16.7 |

C8H9NO2S:

| isomer | enthalpy above the lowest of these (kcal/mol) |
| --- | --- |
| O/N=C(\S)COc1ccccc1 | 0.0 |
| O/N=C(/S)COc1ccccc1 | 3.7 |